A relaxed molecule: computed positions (Å); atoms in the order of the SMILES, hydrogens last

atom x y z
N1 -0.468 -1.415 2.071
C2 -0.607 -0.826 0.766
C3 -0.831 0.656 0.713
C4 0.498 0.082 0.312
C5 0.901 0.078 -1.120
C6 0.747 1.257 -1.970
O7 -0.162 0.156 -2.075
H8 -1.376 -1.621 2.466
H9 0.041 -2.287 2.018
H10 -1.090 -1.396 -0.021
H11 -1.467 1.028 -0.076
H12 -0.878 1.172 1.659
H13 1.308 0.204 1.018
H14 1.667 -0.640 -1.392
H15 1.393 1.395 -2.828
H16 0.322 2.154 -1.537

Bonds of each atom but hydrogen, with their lengths:
N1: C2 1.438, H8 1.011, H9 1.011
C2: N1 1.438, C3 1.500, C4 1.501, H10 1.085
C3: C2 1.500, C4 1.502, H11 1.080, H12 1.079
C4: C2 1.501, C3 1.502, C5 1.488, H13 1.081
C5: C4 1.488, C6 1.462, O7 1.431, H14 1.085
C6: C5 1.462, O7 1.432, H15 1.083, H16 1.083
O7: C5 1.431, C6 1.432

SMILES: N[C@H]1C[C@@H]1[C@@H]1CO1